Geometry (computed, isolated molecules, Å, at the energy minimum):

26
C11H14O
H -2.058 2.417 -1.648
C 0.693 -1.200 0.614
C -0.063 -2.215 0.031
H 2.518 -0.164 0.241
H 1.691 -0.707 -1.208
C 0.630 -1.037 1.999
C -0.299 3.299 -2.347
H -0.660 4.339 -2.445
C -0.427 1.082 -1.113
C -1.014 2.467 -1.319
H -0.202 -1.724 3.851
H -1.545 -3.513 2.791
C -0.170 -1.862 2.780
O 0.597 2.900 -3.052
H -1.136 0.473 -0.551
H -1.034 3.040 -0.386
C 1.534 -0.271 -0.219
H -1.443 -3.829 0.337
H 1.219 -0.259 2.469
H -0.292 0.604 -2.085
C -0.924 -2.869 2.185
C -0.866 -3.045 0.808
H 0.762 1.559 0.611
H -0.021 -2.358 -1.041
H 1.603 1.757 -0.922
C 0.907 1.116 -0.379
SMILES: O=CCCCCc1ccccc1

17
C3H8FO4P
O -0.965 2.687 -1.426
H 1.858 -1.952 0.238
H 1.650 0.476 -0.150
H 0.232 -2.248 1.936
F -1.250 -1.231 1.059
C 0.127 -1.366 1.308
H -2.316 0.240 0.275
H 0.352 -2.254 -0.618
P -0.784 1.528 -0.372
H -0.542 3.490 -1.113
H 1.667 -0.440 -1.671
O -0.035 1.903 0.824
C 1.106 -0.243 -0.761
O -0.138 0.337 -1.181
H 0.436 -0.474 1.849
O -2.276 1.078 -0.203
C 0.877 -1.530 0.006
SMILES: O=P(O)(O)OCCCF

20
C4H10O5S
O -0.995 -1.461 -0.818
O -3.164 0.655 0.492
C 1.377 0.724 -0.439
S -1.959 0.815 1.215
C 1.367 -0.807 -0.364
H -1.306 -1.123 0.836
O -0.915 1.244 0.110
H 1.158 1.059 -1.456
H 0.585 1.068 1.542
O -1.857 1.661 2.342
H 0.636 2.512 0.520
C 0.459 1.440 0.526
C 0.369 -1.542 -1.246
H -1.386 -0.661 -1.182
H 2.385 1.077 -0.210
H 1.241 -1.131 0.672
H 0.607 -2.603 -1.240
H 0.444 -1.189 -2.276
H 2.350 -1.167 -0.678
O -1.398 -0.572 1.655
SMILES: O=S(=O)(O)OCCCCO

17
C3H8O4S2
H 0.240 -2.295 0.689
O 0.140 0.535 -1.037
S 0.308 0.085 2.601
C -0.446 -0.664 -0.461
H -0.877 -1.253 -1.266
O -0.020 2.535 -2.299
O -1.715 0.746 -2.604
C 1.386 -0.574 1.300
H -0.086 -1.096 3.090
H -1.238 2.759 -0.172
H -1.225 -0.360 0.236
O -1.728 2.061 -0.624
C 0.670 -1.398 0.238
H 2.181 -1.157 1.757
S -0.833 1.496 -1.796
H 1.840 0.307 0.849
H 1.403 -1.727 -0.501
SMILES: O=S(=O)(O)OCCCS

16
C4H7F2NO2
H -0.000 0.118 1.428
C 0.019 -0.650 0.653
N -0.982 2.003 -0.135
H 0.340 -0.818 -1.470
H 0.936 -2.086 2.016
F 2.308 -1.075 0.999
H 1.211 0.512 -0.719
C 1.077 -1.651 1.028
F 1.099 -2.671 0.126
C 0.269 -0.033 -0.717
H -1.816 0.411 -1.169
C -0.849 0.902 -1.137
H -0.944 -1.161 0.678
H -0.628 1.385 -2.084
O -1.983 2.018 0.565
O -0.056 2.796 -0.060
SMILES: O=[N+]([O-])CCCC(F)F

26
C10H13NO2
H 1.636 -0.506 2.169
C 0.392 -1.683 -0.744
C 0.953 -0.774 0.150
H -0.363 -3.668 -1.055
H -1.188 0.668 -1.648
C 0.069 -2.977 -0.344
O -0.419 2.690 -2.625
C 0.305 -3.380 0.964
C 1.191 -1.194 1.461
H -2.695 1.419 -1.056
C 0.871 -2.483 1.866
H 1.065 -2.791 2.884
H 0.706 1.680 1.530
H 1.119 0.739 -1.347
C 1.269 0.637 -0.271
O -1.767 3.761 -1.305
H -1.593 2.243 0.943
H 0.689 2.676 0.094
C -1.074 1.468 0.380
C 0.433 1.684 0.473
H 0.056 -4.383 1.278
H -1.341 0.506 0.820
C -1.610 1.462 -1.042
H 2.324 0.847 -0.086
N -1.242 2.740 -1.722
H 0.216 -1.380 -1.769
SMILES: O=[N+]([O-])CCCCc1ccccc1